## Reaction energies, calculated (isolated molecules, 298.15 K, machine-learned potential, ±3 kJ/mol)

| reaction | type | heat of reaction (kJ/mol) | Gibbs energy of reaction (kJ/mol) |
| --- | --- | --- | --- |
| CN(C)c1cc(F)no1 + chlorine (ClCl) -> CN(C)c1onc(F)c1Cl + hydrogen chloride (Cl) | chlorination of the aromatic ring | -90 | -88 |
| CN(C)c1cc(F)no1 + chlorine (ClCl) -> CN(CCl)c1cc(F)no1 + hydrogen chloride (Cl) | chlorination of a saturated carbon | -129 | -126 |
| CN(C)c1cc(F)no1 + nitric acid (O[N+](=O)[O-]) -> CN(C)c1onc(F)c1[N+](=O)[O-] + water (O) | nitration of the aromatic ring with nitric acid | -89 | -83 |